Computed bonds broken and formed (isolated molecules, 298.15 K, bond dissociation enthalpies in kJ/mol, ±2 kJ/mol):

CS(=O)(=O)c1cc(C(F)(F)F)on1 + hydrogen ([H][H]) → CS(=O)(=O)c1ccon1 + fluoroform (FC(F)F): ΔH -46.9 kJ/mol
  broken: C-C in CS(=O)(=O)c1cc(C(F)(F)F)on1 465.0, H-H in hydrogen ([H][H]) 435.4
  formed: C-H in CS(=O)(=O)c1ccon1 501.2, C-H in fluoroform (FC(F)F) 446.1

C#CC1COC(N)C1 + hydrogen fluoride (F) → NC1CC(F)CO1 + acetylene (C#C): ΔH 52.8 kJ/mol
  broken: C-C in C#CC1COC(N)C1 513.4, F-H in hydrogen fluoride (F) 570.3
  formed: C-F in NC1CC(F)CO1 473.7, C-H in acetylene (C#C) 557.2

CCCCCCO + hydrogen chloride (Cl) → CCCC(Cl)CCO + hydrogen ([H][H]): ΔH 50.3 kJ/mol
  broken: C-H in CCCCCCO 413.4, Cl-H in hydrogen chloride (Cl) 431.1
  formed: C-Cl in CCCC(Cl)CCO 358.8, H-H in hydrogen ([H][H]) 435.4